Heats of reaction, computed (gas phase, 298.15 K, ±0.8 kcal/mol):

reaction: type, heat of reaction (kcal/mol)
CC(=O)NCOC(=O)C(N)[N+](=O)[O-] + chlorine (ClCl) ⇌ CC(=O)NCOC(=O)C(N)(Cl)[N+](=O)[O-] + hydrogen chloride (Cl): chlorination of a saturated carbon, -24.0
CC(=O)NCOC(=O)C(N)[N+](=O)[O-] + methane (C) ⇌ CC(=O)NCOC=O + CC(N)[N+](=O)[O-]: exchange of groups with methane, 2.1
CC(=O)NCOC(=O)C(N)[N+](=O)[O-] + water (O) ⇌ acetic acid (CC(=O)O) + NCOC(=O)C(N)[N+](=O)[O-]: hydrolysis of the C(=O)-N bond, 3.4
CC(=O)NCOC(=O)C(N)[N+](=O)[O-] + 3 hydrogen ([H][H]) ⇌ CC(=O)NCOC(=O)C(N)N + 2 water (O): reduction of the nitro group with hydrogen, -106.9
CC(=O)OC(N)C(=O)OCC#N + chlorine (ClCl) ⇌ CC(=O)OC(N)(Cl)C(=O)OCC#N + hydrogen chloride (Cl): chlorination of a saturated carbon, -26.0
CC(=O)OC(N)C(=O)OCC#N + water (O) ⇌ CC(=O)OC(N)C(=O)O + N#CCO: hydrolysis of the C(=O)-O bond, 2.4
CC(=O)OC(N)C(=O)OCC#N + water (O) ⇌ acetic acid (CC(=O)O) + N#CCOC(=O)C(N)O: hydrolysis of the C(=O)-O bond, 1.8
CC(=O)OC(N)C(=O)OCC#N + methane (C) ⇌ CC(=O)OC(C)N + N#CCOC=O: exchange of groups with methane, 4.4
CC(=O)OC(N)C(=O)OCC(C)C + methane (C) ⇌ isobutane (CC(C)C) + COC(=O)C(N)OC(C)=O: exchange of groups with methane, 6.3
CC(=O)OC(N)C(=O)OCC(C)C + chlorine (ClCl) ⇌ CC(=O)OC(N)C(=O)OCC(C)(C)Cl + hydrogen chloride (Cl): chlorination of a saturated carbon, -31.9
CC(=O)OC(N)C(=O)OCC(C)C + chlorine (ClCl) ⇌ CC(C)COC(=O)C(N)OC(=O)CCl + hydrogen chloride (Cl): chlorination of a saturated carbon, -22.9
CC(=O)OC(N)C(=O)OCC(C)C + water (O) ⇌ acetic acid (CC(=O)O) + CC(C)COC(=O)C(N)O: hydrolysis of the C(=O)-O bond, 1.5
CC(=O)OC(N)C(=O)OCC(F)(F)F + water (O) ⇌ acetic acid (CC(=O)O) + NC(O)C(=O)OCC(F)(F)F: hydrolysis of the C(=O)-O bond, 1.5
CC(=O)OC(N)C(=O)OCC(F)(F)F + methane (C) ⇌ CC(F)(F)F + COC(=O)C(N)OC(C)=O: exchange of groups with methane, -1.6
CC(=O)OC(N)C(=O)OCC(F)(F)F + chlorine (ClCl) ⇌ NC(OC(=O)CCl)C(=O)OCC(F)(F)F + hydrogen chloride (Cl): chlorination of a saturated carbon, -22.5
CC(=O)OC(N)C(=O)OCC(F)(F)F + chlorine (ClCl) ⇌ CC(=O)OC(N)C(=O)OC(Cl)C(F)(F)F + hydrogen chloride (Cl): chlorination of a saturated carbon, -25.2
CC(=O)OC(N)C(=O)OCC1CC1 + water (O) ⇌ CC(=O)OC(N)C(=O)O + hydroxymethylcyclopropane (OCC1CC1): hydrolysis of the C(=O)-O bond, 4.6
CC(=O)OC(N)C(=O)OCC1CC1 + hydrogen ([H][H]) ⇌ CCCCOC(=O)C(N)OC(C)=O: opening of the three-membered ring with hydrogen, -35.8
CC(=O)OC(N)C(=O)OCC1CC1 + methane (C) ⇌ ethane (CC) + NC(OC=O)C(=O)OCC1CC1: exchange of groups with methane, 10.4
CC(=O)OC(N)C(=O)OCC1CC1 + water (O) ⇌ acetic acid (CC(=O)O) + NC(O)C(=O)OCC1CC1: hydrolysis of the C(=O)-O bond, 0.9
CC(=O)OC(N)C(=O)OCCO + methane (C) ⇌ ethanol (CCO) + COC(=O)C(N)OC(C)=O: exchange of groups with methane, 5.7
CC(=O)OC(N)C(=O)OCCO + chlorine (ClCl) ⇌ CC(=O)OC(N)(Cl)C(=O)OCCO + hydrogen chloride (Cl): chlorination of a saturated carbon, -29.8
CC(=O)OC(N)C(=O)OCCO + water (O) ⇌ acetic acid (CC(=O)O) + NC(O)C(=O)OCCO: hydrolysis of the C(=O)-O bond, 1.0
CC(=O)OC(N)C(=O)OCCO + water (O) ⇌ CC(=O)OC(N)C(=O)O + ethylene glycol (OCCO): hydrolysis of the C(=O)-O bond, 4.2
CC(=O)OC(N)C(=O)OCCc1ccccc1 + water (O) ⇌ CC(=O)OC(N)C(=O)O + (2-hydroxyethyl)benzene (OCCc1ccccc1): hydrolysis of the C(=O)-O bond, 5.1
CC(=O)OC(N)C(=O)OCCc1ccccc1 + methane (C) ⇌ CCOC(=O)C(N)OC(C)=O + toluene (Cc1ccccc1): exchange of groups with methane, 3.6
CC(=O)OC(N)C(=O)OCCc1ccccc1 + chlorine (ClCl) ⇌ CC(=O)OC(N)C(=O)OCCc1ccccc1Cl + hydrogen chloride (Cl): chlorination of the aromatic ring, -28.7
CC(=O)OC(N)C(=O)OCCc1ccccc1 + methane (C) ⇌ ethane (CC) + NC(OC=O)C(=O)OCCc1ccccc1: exchange of groups with methane, 13.0
CC(=O)OC(N)C(=O)OCCl + water (O) ⇌ acetic acid (CC(=O)O) + NC(O)C(=O)OCCl: hydrolysis of the C(=O)-O bond, 0.8
CC(=O)OC(N)C(=O)OCCl + chlorine (ClCl) ⇌ CC(=O)OC(N)(Cl)C(=O)OCCl + hydrogen chloride (Cl): chlorination of a saturated carbon, -25.8
CC(=O)OC(N)C(=O)OCCl + water (O) ⇌ CC(=O)OC(N)C(=O)OCO + hydrogen chloride (Cl): exchange of chlorine for hydroxyl, -2.9
CC(=O)OC(N)C(=O)OCCl + methane (C) ⇌ CC(=O)OCCl + CC(=O)OCN: exchange of groups with methane, 1.9
CC(=O)OC(N)C(=O)OCN + water (O) ⇌ acetic acid (CC(=O)O) + NCOC(=O)C(N)O: hydrolysis of the C(=O)-O bond, 1.1
CC(=O)OC(N)C(=O)OCN + water (O) ⇌ CC(=O)OC(N)C(=O)O + NCO: hydrolysis of the C(=O)-O bond, 4.5
CC(=O)OC(N)C(=O)OCN + methane (C) ⇌ ethane (CC) + NCOC(=O)C(N)OC=O: exchange of groups with methane, 10.4
CC(=O)OC(N)C(=O)OCN + chlorine (ClCl) ⇌ CC(=O)OC(N)(Cl)C(=O)OCN + hydrogen chloride (Cl): chlorination of a saturated carbon, -27.8
CC(=O)OC(N)C(=O)OCN(C)C + water (O) ⇌ CC(=O)OC(N)C(=O)O + CN(C)CO: hydrolysis of the C(=O)-O bond, 5.1
CC(=O)OC(N)C(=O)OCN(C)C + chlorine (ClCl) ⇌ CC(=O)OC(N)C(=O)OCN(C)CCl + hydrogen chloride (Cl): chlorination of a saturated carbon, -29.0
CC(=O)OC(N)C(=O)OCN(C)C + water (O) ⇌ acetic acid (CC(=O)O) + CN(C)COC(=O)C(N)O: hydrolysis of the C(=O)-O bond, 0.8
CC(=O)OC(N)C(=O)OCN(C)C + chlorine (ClCl) ⇌ CN(C)COC(=O)C(N)OC(=O)CCl + hydrogen chloride (Cl): chlorination of a saturated carbon, -22.1
CC(=O)OC(N)C(=O)OCS + water (O) ⇌ CC(=O)OC(N)C(=O)O + OCS: hydrolysis of the C(=O)-O bond, 3.2
CC(=O)OC(N)C(=O)OCS + water (O) ⇌ acetic acid (CC(=O)O) + NC(O)C(=O)OCS: hydrolysis of the C(=O)-O bond, 1.3
CC(=O)OC(N)C(=O)OCS + methane (C) ⇌ ethane (CC) + NC(OC=O)C(=O)OCS: exchange of groups with methane, 12.5
CC(=O)OC(N)C(=O)OCS + chlorine (ClCl) ⇌ NC(OC(=O)CCl)C(=O)OCS + hydrogen chloride (Cl): chlorination of a saturated carbon, -20.6
CC(=O)OC(N)C(=O)OCS(C)(=O)=O + water (O) ⇌ CC(=O)OC(N)C(=O)O + CS(=O)(=O)CO: hydrolysis of the C(=O)-O bond, 2.1
CC(=O)OC(N)C(=O)OCS(C)(=O)=O + chlorine (ClCl) ⇌ CS(=O)(=O)COC(=O)C(N)OC(=O)CCl + hydrogen chloride (Cl): chlorination of a saturated carbon, -23.5
CC(=O)OC(N)C(=O)OCS(C)(=O)=O + chlorine (ClCl) ⇌ CC(=O)OC(N)(Cl)C(=O)OCS(C)(=O)=O + hydrogen chloride (Cl): chlorination of a saturated carbon, -26.1
CC(=O)OC(N)C(=O)OCS(C)(=O)=O + methane (C) ⇌ CC(=O)OCN + CC(=O)OCS(C)(=O)=O: exchange of groups with methane, 3.6